# Bond dissociation enthalpies of CC(=O)C1CCCC1O[N+](=O)[O-] (computed, isolated molecules, 298.15 K, some bonds left out, ±0.5 kcal/mol)

| bond | radicals formed | bond dissociation enthalpy (kcal/mol) |
| --- | --- | --- |
| C-H | CC(=O)C1CC[CH]C1O[N+](=O)[O-] + hydrogen atom ([H]) | 98.6 |
| C-H | CC(=O)C1C[CH]CC1O[N+](=O)[O-] + hydrogen atom ([H]) | 98.3 |
| C-H | CC(=O)C1[CH]CCC1O[N+](=O)[O-] + hydrogen atom ([H]) | 97.3 |
| C-H | [CH2]C(=O)C1CCCC1O[N+](=O)[O-] + hydrogen atom ([H]) | 96.3 |
| C-H | CC(=O)[C]1CCCC1O[N+](=O)[O-] + hydrogen atom ([H]) | 90.4 |
| C-C | methyl radical ([CH3]) + O=[C]C1CCCC1O[N+](=O)[O-] | 86.2 |
| C-O | CC(=O)C1[CH]CCC1 + [O][N+](=O)[O-] | 83.4 |
| C-C | acetyl radical (C[C]=O) + O=[N+]([O-])OC1[CH]CCC1 | 80.9 |
| N-O | CC(=O)C1CCCC1[O] + O=[N+][O-] | 41.8 |